Enthalpies of homolysis of CC1NCCC1C(N)=O, computed (isolated molecules, 298.15 K, ±0.5 kcal/mol)

{"bond": "N-H", "radicals_formed": "CC1NCCC1C([NH])=O + [H] (hydrogen atom)", "enthalpy_of_homolysis_kcal_per_mol": 112.8}
{"bond": "C-H", "radicals_formed": "[CH2]C1NCCC1C(N)=O + [H] (hydrogen atom)", "enthalpy_of_homolysis_kcal_per_mol": 101.8}
{"bond": "C-N", "radicals_formed": "CC1NCCC1[C]=O + [NH2] (amino radical)", "enthalpy_of_homolysis_kcal_per_mol": 99.7}
{"bond": "C-H", "radicals_formed": "CC1NC[CH]C1C(N)=O + [H] (hydrogen atom)", "enthalpy_of_homolysis_kcal_per_mol": 97.2}
{"bond": "N-H", "radicals_formed": "CC1[N]CCC1C(N)=O + [H] (hydrogen atom)", "enthalpy_of_homolysis_kcal_per_mol": 93.2}
{"bond": "C-H", "radicals_formed": "CC1NCC[C]1C(N)=O + [H] (hydrogen atom)", "enthalpy_of_homolysis_kcal_per_mol": 92.3}
{"bond": "C-H", "radicals_formed": "CC1N[CH]CC1C(N)=O + [H] (hydrogen atom)", "enthalpy_of_homolysis_kcal_per_mol": 91.2}
{"bond": "C-H", "radicals_formed": "C[C]1NCCC1C(N)=O + [H] (hydrogen atom)", "enthalpy_of_homolysis_kcal_per_mol": 90.7}
{"bond": "C-C", "radicals_formed": "CC1[CH]CCN1 + N[C]=O", "enthalpy_of_homolysis_kcal_per_mol": 86.6}
{"bond": "C-C", "radicals_formed": "[CH3] (methyl radical) + NC(=O)C1[CH]NCC1", "enthalpy_of_homolysis_kcal_per_mol": 82.9}